Geometry, calculated (isolated molecules, Å, at the energy minimum)

25
C11H9NO4
H -1.562 1.345 3.245
C -1.613 0.737 1.205
C -0.281 -1.025 -3.985
O 1.100 -0.391 -0.823
C 0.490 -1.526 -5.164
C -0.982 0.952 2.421
C 1.175 0.270 1.526
C 0.520 0.056 0.334
C 0.393 0.719 2.589
H -2.669 0.935 1.090
C 0.094 -0.447 -1.729
C -1.110 -0.066 -1.241
N 0.311 1.018 5.001
H 0.954 -2.478 -4.917
H -0.602 0.604 4.995
C 1.099 0.947 3.886
O 0.569 -0.882 -2.916
H -0.182 -1.641 -6.006
H 2.235 0.112 1.657
H -2.035 -0.032 -1.780
O 2.307 1.083 3.946
C -0.847 0.272 0.135
H 0.803 1.039 5.876
H 1.284 -0.823 -5.406
O -1.449 -0.777 -3.940
SMILES: CC(=O)Oc1cc2ccc(C(N)=O)cc2o1

26
C11H11NO3
N -3.967 1.131 2.472
O 1.695 -1.741 -2.018
C 1.791 -0.178 -0.056
H 4.321 -3.238 -3.258
H -3.886 2.051 0.614
O 3.851 -1.596 -1.341
C -3.261 1.974 1.504
H 2.944 -2.541 -4.148
H -0.909 2.585 2.679
H 2.826 -0.151 0.217
C -1.886 1.487 1.119
C -0.766 1.883 1.868
H -4.063 0.196 2.096
H 2.676 -3.897 -3.063
C 1.244 -0.889 -1.069
H -2.572 0.281 -0.546
H 1.357 1.739 2.184
C 3.266 -2.996 -3.214
H -3.405 1.037 3.309
O -0.099 -0.732 -1.191
C 0.673 0.515 0.540
C -0.453 0.139 -0.193
C 3.030 -2.044 -2.086
H -3.186 2.975 1.929
C -1.732 0.597 0.058
C 0.511 1.412 1.596
SMILES: CC(=O)Oc1cc2ccc(CN)cc2o1

29
C12H13NO3
C 0.453 -2.168 0.856
O 1.091 3.277 -1.218
H 1.348 5.887 -1.194
C 1.223 -0.017 0.130
C 2.265 3.975 -1.277
H 3.031 1.357 -0.050
C -1.151 -0.623 -0.107
C -0.872 -1.880 0.449
H -0.818 -4.516 1.273
H 0.677 -3.124 1.300
C -1.667 -3.895 1.551
H -1.498 -3.508 2.563
C 1.986 1.168 -0.188
H 2.952 5.854 -1.965
C -3.243 -2.379 0.465
H -3.908 -3.229 0.589
C 1.078 2.018 -0.716
H -2.139 -0.327 -0.418
H -2.546 -4.532 1.565
O -0.184 1.512 -0.773
O 3.317 3.543 -0.907
H 1.511 5.236 -2.818
H -3.425 -1.961 -0.523
H 2.485 -1.525 1.024
C -0.089 0.250 -0.248
C 1.488 -1.262 0.699
N -1.876 -2.841 0.578
H -3.498 -1.619 1.215
C 2.009 5.331 -1.856
SMILES: CC(=O)Oc1cc2ccc(N(C)C)cc2o1